A distorted molecule: calculated positions (Å) and forces (eV/Å, ±0.009); atoms in the order of the SMILES, hydrogens last

**C=C(Cl)/C=C/C(C)=O**

Energy above the relaxed shape: 2.535 eV

15
positions, forces
C -1.760 0.171 2.775 -2.286 0.903 1.740
C -0.729 0.279 2.019 4.979 -0.272 -1.383
Cl 0.945 0.669 2.748 -1.864 -0.269 -0.621
C -0.704 -0.050 0.591 9.578 2.912 3.875
C 0.394 0.090 -0.219 -1.638 -0.349 1.225
C 0.075 -0.206 -1.624 4.634 -0.583 -2.905
C 1.481 -0.068 -2.532 -1.686 -7.101 0.837
O -0.886 -0.689 -2.167 -0.609 0.484 0.999
H -2.653 -0.030 2.193 -0.343 -0.156 0.688
H -1.749 0.533 3.810 -0.299 -0.594 -0.508
H -1.563 -0.198 0.284 -8.010 -1.829 -3.659
H 1.454 0.336 0.123 -1.906 -0.353 -0.586
H 2.348 -0.926 -2.012 -2.632 2.675 -1.495
H 1.862 0.845 -2.498 1.817 3.976 0.222
H 1.274 -0.420 -3.599 0.264 0.554 1.570